**Bond dissociation enthalpies, computed (gas phase, 298.15 K, machine-learned potential, ±0.02 eV)**

FC(F)C1CCCS1:

bond: radicals formed; bond dissociation enthalpy (eV)
C-F: fluorine atom ([F]) + F[CH]C1CCCS1; 5.213
C-C: F[CH]F + [CH]1CCCS1; 3.760
C-H: F[C](F)C1CCCS1 + hydrogen atom ([H]); 4.385
C-H: FC(F)[C]1CCCS1 + hydrogen atom ([H]); 3.963
C-H: FC(F)C1[CH]CCS1 + hydrogen atom ([H]); 4.282
C-H: FC(F)C1C[CH]CS1 + hydrogen atom ([H]); 4.288
C-H: FC(F)C1CC[CH]S1 + hydrogen atom ([H]); 4.002

CCc1ccc2nc(C=O)[nH]c2c1:

C-C: methyl radical ([CH3]) + [CH2]c1ccc2nc(C=O)[nH]c2c1; 3.321
C-C: ethyl radical ([CH2]C) + O=Cc1nc2cc[c]cc2[nH]1; 4.455
C-C: CCc1ccc2n[c][nH]c2c1 + formyl radical ([CH]=O); 4.516
C-H: [CH2]Cc1ccc2nc(C=O)[nH]c2c1 + hydrogen atom ([H]); 4.409
C-H: C[CH]c1ccc2nc(C=O)[nH]c2c1 + hydrogen atom ([H]); 3.735
C-H: CCc1[c]cc2nc(C=O)[nH]c2c1 + hydrogen atom ([H]); 4.901
C-H: CCc1c[c]c2nc(C=O)[nH]c2c1 + hydrogen atom ([H]); 4.972
C-H: CCc1ccc2nc([C]=O)[nH]c2c1 + hydrogen atom ([H]); 4.101
N-H: CCc1ccc2c(c1)[N]C(C=O)=N2 + hydrogen atom ([H]); 4.481
C-H: CCc1[c]c2[nH]c(C=O)nc2cc1 + hydrogen atom ([H]); 4.938

C=CCCC(=S)c1cccs1:

C-C: vinyl radical ([CH]=C) + [CH2]CC(=S)c1cccs1; 4.375
C-C: allyl radical ([CH2]C=C) + [CH2]C(=S)c1cccs1; 2.601
C-C: [CH2]CC=C + S=[C]c1cccs1; 3.594
C-C: C=CCC[C]=S + [c]1cccs1; 4.666
C-H: [CH]=CCCC(=S)c1cccs1 + hydrogen atom ([H]); 4.820
C-H: C=[C]CCC(=S)c1cccs1 + hydrogen atom ([H]); 4.673
C-H: C=C[CH]CC(=S)c1cccs1 + hydrogen atom ([H]); 3.692
C-H: C=CC[CH]C(=S)c1cccs1 + hydrogen atom ([H]); 3.687
C-H: C=CCCC(=S)c1[c]ccs1 + hydrogen atom ([H]); 4.984
C-H: C=CCCC(=S)c1c[c]cs1 + hydrogen atom ([H]); 4.998
C-H: C=CCCC(=S)c1cc[c]s1 + hydrogen atom ([H]); 5.079

CSc1cccc2ccc(S)cc12:

C-S: methyl radical ([CH3]) + [S]c1cccc2ccc(S)cc12; 2.809
C-S: C[S] + Sc1ccc2ccc[c]c2c1; 3.749
C-S: CSc1cccc2cc[c]cc12 + sulfanyl radical ([SH]); 3.822
C-H: [CH2]Sc1cccc2ccc(S)cc12 + hydrogen atom ([H]); 4.090
C-H: CSc1[c]ccc2ccc(S)cc12 + hydrogen atom ([H]); 4.907
C-H: CSc1c[c]cc2ccc(S)cc12 + hydrogen atom ([H]); 4.896
C-H: CSc1cc[c]c2ccc(S)cc12 + hydrogen atom ([H]); 4.909
C-H: CSc1cccc2[c]cc(S)cc12 + hydrogen atom ([H]); 4.905
C-H: CSc1cccc2c[c]c(S)cc12 + hydrogen atom ([H]); 4.907
S-H: CSc1cccc2ccc([S])cc12 + hydrogen atom ([H]); 3.472
C-H: CSc1cccc2ccc(S)[c]c12 + hydrogen atom ([H]); 4.902

CC(=O)Nc1cccc(C=CCS)c1:

C-C: methyl radical ([CH3]) + O=[C]Nc1cccc(C=CCS)c1; 3.811
C-N: acetyl radical (C[C]=O) + [NH]c1cccc(C=CCS)c1; 3.604
C-N: CC([NH])=O + SCC=Cc1c[c]ccc1; 4.759
C-C: CC(=O)Nc1c[c]ccc1 + [CH]=CCS; 5.082
C-C: [CH]=Cc1cccc(NC(C)=O)c1 + [CH2]S; 4.135
C-S: [CH2]C=Cc1cccc(NC(C)=O)c1 + sulfanyl radical ([SH]); 2.427
C-H: [CH2]C(=O)Nc1cccc(C=CCS)c1 + hydrogen atom ([H]); 4.245
N-H: CC(=O)[N]c1cccc(C=CCS)c1 + hydrogen atom ([H]); 4.176
C-H: CC(=O)Nc1[c]ccc(C=CCS)c1 + hydrogen atom ([H]); 4.907
C-H: CC(=O)Nc1c[c]cc(C=CCS)c1 + hydrogen atom ([H]); 4.889
C-H: CC(=O)Nc1cc[c]c(C=CCS)c1 + hydrogen atom ([H]); 4.894
C-H: CC(=O)Nc1cccc([C]=CCS)c1 + hydrogen atom ([H]); 4.547
C-H: CC(=O)Nc1cccc(C=[C]CS)c1 + hydrogen atom ([H]); 4.756
C-H: CC(=O)Nc1cccc(C=C[CH]S)c1 + hydrogen atom ([H]); 3.414
S-H: CC(=O)Nc1cccc(C=CC[S])c1 + hydrogen atom ([H]); 3.806
C-H: CC(=O)Nc1[c]c(C=CCS)ccc1 + hydrogen atom ([H]); 4.874

CC(=O)CC(CO)C(=O)NCc1ccccc1:

C-C: methyl radical ([CH3]) + O=[C]CC(CO)C(=O)NCc1ccccc1; 3.782
C-C: acetyl radical (C[C]=O) + [CH2]C(CO)C(=O)NCc1ccccc1; 3.799
C-C: [CH2]C(C)=O + O=C([CH]CO)NCc1ccccc1; 3.606
C-C: CC(=O)C[CH]C(=O)NCc1ccccc1 + [CH2]O; 3.726
C-O: [CH2]C(CC(C)=O)C(=O)NCc1ccccc1 + hydroxyl radical ([OH]); 4.198
C-C: CC(=O)C[CH]CO + O=[C]NCc1ccccc1; 3.967
C-N: CC(=O)CC([C]=O)CO + [NH]Cc1ccccc1; 4.409
C-N: CC(=O)CC(CO)C([NH])=O + benzyl radical ([CH2]c1ccccc1); 3.767
C-C: [CH2]NC(=O)C(CO)CC(C)=O + phenyl radical ([c]1ccccc1); 4.165
C-H: [CH2]C(=O)CC(CO)C(=O)NCc1ccccc1 + hydrogen atom ([H]); 4.210
C-H: CC(=O)[CH]C(CO)C(=O)NCc1ccccc1 + hydrogen atom ([H]); 3.982
C-H: CC(=O)C[C](CO)C(=O)NCc1ccccc1 + hydrogen atom ([H]); 4.064
C-H: CC(=O)CC([CH]O)C(=O)NCc1ccccc1 + hydrogen atom ([H]); 4.119
O-H: CC(=O)CC(C[O])C(=O)NCc1ccccc1 + hydrogen atom ([H]); 4.670
N-H: CC(=O)CC(CO)C(=O)[N]Cc1ccccc1 + hydrogen atom ([H]); 4.843
C-H: CC(=O)CC(CO)C(=O)N[CH]c1ccccc1 + hydrogen atom ([H]); 3.545
C-H: CC(=O)CC(CO)C(=O)NCc1[c]cccc1 + hydrogen atom ([H]); 4.889
C-H: CC(=O)CC(CO)C(=O)NCc1c[c]ccc1 + hydrogen atom ([H]); 4.885
C-H: CC(=O)CC(CO)C(=O)NCc1cc[c]cc1 + hydrogen atom ([H]); 4.893